**Reaction thermochemistry, computed (isolated molecules, 298.15 K, ±3 kJ/mol)**

reaction: type; ΔH (kJ/mol)
CCOC(=S)Cc1ccc([N+](=O)[O-])s1 + water, O ⇌ CCOC(=S)Cc1cccs1 + nitric acid, O[N+](=O)[O-]: reverse of the nitration of the aromatic ring with nitric acid; 112.8
CCOC(=S)C(Cl)c1cccs1 + hydrogen chloride, Cl ⇌ CCOC(=S)Cc1cccs1 + chlorine, ClCl: reverse of the chlorination of a saturated carbon; 109.2
CN(C)CC(=S)OCCl + hydrogen bromide, Br ⇌ CN(C)CC(=S)OCBr + hydrogen chloride, Cl: reverse of the exchange of bromine for chlorine; -5.0
CN(C)C(Cl)C(=S)OCBr + hydrogen chloride, Cl ⇌ CN(C)CC(=S)OCBr + chlorine, ClCl: reverse of the chlorination of a saturated carbon; 125.1
1-butanol, CCCCO + CN(C)COC=S ⇌ CN(C)COC(=S)CCCO + methane, C: reverse of the exchange of groups with methane; -43.1
CN(CCl)COC(=S)CCCO + hydrogen chloride, Cl ⇌ CN(C)COC(=S)CCCO + chlorine, ClCl: reverse of the chlorination of a saturated carbon; 119.4
COC(=O)CC(=S)OCCl + hydrogen chloride, Cl ⇌ COC(=O)CC(=S)OC + chlorine, ClCl: reverse of the chlorination of a saturated carbon; 114.2
methanol, CO + COC(=S)CC(=O)O ⇌ COC(=O)CC(=S)OC + water, O: reverse of the hydrolysis of the C(=O)-O bond; -21.4
COC(=O)CC(=S)OCc1ccc(Cl)c(Cl)c1 + hydrogen chloride, Cl ⇌ COC(=O)CC(=S)OCc1ccc(Cl)cc1 + chlorine, ClCl: reverse of the chlorination of the aromatic ring; 114.6
methanol, CO + O=C(O)CC(=S)OCc1ccc(Cl)cc1 ⇌ COC(=O)CC(=S)OCc1ccc(Cl)cc1 + water, O: reverse of the hydrolysis of the C(=O)-O bond; -22.0
CC(=S)OCC(=O)O + methanol, CO ⇌ COC(=O)COC(C)=S + water, O: reverse of the hydrolysis of the C(=O)-O bond; -22.3
methyl acetate, COC(C)=O + COC(C)=S ⇌ COC(=O)COC(C)=S + methane, C: reverse of the exchange of groups with methane; -5.0
CCB(O)O + COC=S ⇌ COC(=S)CB(O)O + methane, C: reverse of the exchange of groups with methane; -57.3
COC(=S)C(Cl)B(O)O + hydrogen chloride, Cl ⇌ COC(=S)CB(O)O + chlorine, ClCl: reverse of the chlorination of a saturated carbon; 96.6
O=C(O)CC(=S)OCCl + hydrogen chloride, Cl ⇌ COC(=S)CC(=O)O + chlorine, ClCl: reverse of the chlorination of a saturated carbon; 113.7
COC(=O)CC(=S)OC + water, O ⇌ COC(=S)CC(=O)O + methanol, CO: reverse of the esterification with methanol; 21.4
COC(=S)C(Cl)C(C)C + hydrogen chloride, Cl ⇌ COC(=S)CC(C)C + chlorine, ClCl: reverse of the chlorination of a saturated carbon; 115.3
isobutane, CC(C)C + COC(C)=S ⇌ COC(=S)CC(C)C + methane, C: reverse of the exchange of groups with methane; -11.6
COC(=S)CC(C)C ⇌ COC(=S)CC1CC1 + hydrogen, [H][H]: reverse of the opening of the three-membered ring with hydrogen; 159.9
CCCCC(=S)OC ⇌ COC(=S)CC1CC1 + hydrogen, [H][H]: reverse of the opening of the three-membered ring with hydrogen; 151.6
COC(=S)C(Cl)C1CO1 + hydrogen chloride, Cl ⇌ COC(=S)CC1CO1 + chlorine, ClCl: reverse of the chlorination of a saturated carbon; 110.2
COC(=S)CC(O)CO ⇌ COC(=S)CC1CO1 + water, O: reverse of the opening of the epoxide with water; 106.6
O=C(O)CCC(=S)OCCl + hydrogen chloride, Cl ⇌ COC(=S)CCC(=O)O + chlorine, ClCl: reverse of the chlorination of a saturated carbon; 112.6
CNC(=O)CCC(=S)OC + water, O ⇌ COC(=S)CCC(=O)O + methylamine, CN: reverse of the condensation of the acid with methylamine; 35.7